Computed proton affinity by substituent (gas phase, 298.15 K, machine-learned potential, ±0.02 eV)

{"substituent": "cyano", "molecule": "CC(=O)OC(=O)CCC(=O)C#N", "product": "CC(=O)OC(=[OH+])CCC(=O)C#N", "proton_affinity_ev": 8.560}
{"substituent": "carboxy", "molecule": "CC(=O)OC(=O)CCC(=O)C(=O)O", "product": "CC(=O)OC(=[OH+])CCC(=O)C(=O)O", "proton_affinity_ev": 8.736}
{"substituent": "difluoromethyl", "molecule": "CC(=O)OC(=O)CCC(=O)C(F)F", "product": "CC(=O)OC(=[OH+])CCC(=O)C(F)F", "proton_affinity_ev": 8.755}
{"substituent": "methylsulfonyl", "molecule": "CC(=O)OC(=O)CCC(=O)S(C)(=O)=O", "product": "CC(=O)OC(=[OH+])CCC(=O)S(C)(=O)=O", "proton_affinity_ev": 8.862}
{"substituent": "H", "molecule": "CC(=O)OC(=O)CCC=O", "product": "CC(=O)OC(=[OH+])CCC=O", "proton_affinity_ev": 8.881}
{"substituent": "methyl", "molecule": "CC(=O)CCC(=O)OC(C)=O", "product": "CC(=O)CCC(=[OH+])OC(C)=O", "proton_affinity_ev": 9.053}